Isomers (calculated, isolated molecules, 298.15 K)

C9H10BClO2 (±0.6 kcal/mol):

isomer,enthalpy above the lowest of these (kcal/mol)
C/C(=C/B(O)O)c1ccc(Cl)cc1,0.0
O=C(O)CCBc1ccc(Cl)cc1,59.8
COC(=O)BCc1ccc(Cl)cc1,77.7

C5H13OPSi (±0.18 kcal/mol):

isomer,enthalpy above the lowest of these (kcal/mol)
CP(C)/C=C(\O)C[SiH3],0.0
CP(C)/C=C(/O)C[SiH3],2.1

C12H20N3O3PS (±0.3 kcal/mol):

isomer,enthalpy above the lowest of these (kcal/mol)
CNc1c(NO)csc1OC(=O)[C@@H]1CC[C@@H]1NP(C)C,0.0
CNc1c(NO)csc1OC(=O)[C@@H]1CC[C@H]1NP(C)C,0.9